**Effects of one substituent, calculated (gas phase, 298.15 K, from a machine-learned potential, ±0.5 kcal/mol)**

**Bond dissociation enthalpy**

substituent,molecule,product,bond dissociation enthalpy (kcal/mol)
hydroxy,Cc1cccc(NCO)c1,Cc1[c]c(NCO)ccc1 + [H],111.7
amino,Cc1cccc(NCN)c1,Cc1[c]c(NCN)ccc1 + [H],111.9
trifluoromethyl,Cc1cccc(NCC(F)(F)F)c1,Cc1[c]c(NCC(F)(F)F)ccc1 + [H],111.9
mercapto,Cc1cccc(NCS)c1,Cc1[c]c(NCS)ccc1 + [H],111.9
hydroxymethyl,Cc1cccc(NCCO)c1,Cc1[c]c(NCCO)ccc1 + [H],112.0
methylsulfonyl,Cc1cccc(NCS(C)(=O)=O)c1,Cc1[c]c(NCS(C)(=O)=O)ccc1 + [H],112.0
tert-butyl,Cc1cccc(NCC(C)(C)C)c1,Cc1[c]c(NCC(C)(C)C)ccc1 + [H],112.2
isopropyl,Cc1cccc(NCC(C)C)c1,Cc1[c]c(NCC(C)C)ccc1 + [H],112.2
benzyl,Cc1cccc(NCCc2ccccc2)c1,Cc1[c]c(NCCc2ccccc2)ccc1 + [H],112.2
cyano,Cc1cccc(NCC#N)c1,Cc1[c]c(NCC#N)ccc1 + [H],112.2
methylthio,CSCNc1cccc(C)c1,CSCNc1[c]c(C)ccc1 + [H],112.3
ethynyl,C#CCNc1cccc(C)c1,C#CCNc1[c]c(C)ccc1 + [H],112.3
nitro,Cc1cccc(NC[N+](=O)[O-])c1,Cc1[c]c(NC[N+](=O)[O-])ccc1 + [H],112.3
ethyl,CCCNc1cccc(C)c1,CCCNc1[c]c(C)ccc1 + [H],112.4
vinyl,C=CCNc1cccc(C)c1,C=CCNc1[c]c(C)ccc1 + [H],112.4
acetoxy,CC(=O)OCNc1cccc(C)c1,CC(=O)OCNc1[c]c(C)ccc1 + [H],112.4
cyclopropyl,Cc1cccc(NCC2CC2)c1,Cc1[c]c(NCC2CC2)ccc1 + [H],112.4
aminomethyl,Cc1cccc(NCCN)c1,Cc1[c]c(NCCN)ccc1 + [H],112.5
dimethylamino,Cc1cccc(NCN(C)C)c1,Cc1[c]c(NCN(C)C)ccc1 + [H],112.5
methyl,CCNc1cccc(C)c1,CCNc1[c]c(C)ccc1 + [H],112.5
H,CNc1cccc(C)c1,CNc1[c]c(C)ccc1 + [H],112.5
acetyl,CC(=O)CNc1cccc(C)c1,CC(=O)CNc1[c]c(C)ccc1 + [H],112.6
formyl,Cc1cccc(NCC=O)c1,Cc1[c]c(NCC=O)ccc1 + [H],112.6
carboxy,Cc1cccc(NCC(=O)O)c1,Cc1[c]c(NCC(=O)O)ccc1 + [H],112.6
phenyl,Cc1cccc(NCc2ccccc2)c1,Cc1[c]c(NCc2ccccc2)ccc1 + [H],112.6
methoxycarbonyl,COC(=O)CNc1cccc(C)c1,COC(=O)CNc1[c]c(C)ccc1 + [H],112.6
chloro,Cc1cccc(NCCl)c1,Cc1[c]c(NCCl)ccc1 + [H],112.7
bromo,Cc1cccc(NCBr)c1,Cc1[c]c(NCBr)ccc1 + [H],112.7
fluoro,Cc1cccc(NCF)c1,Cc1[c]c(NCF)ccc1 + [H],112.7
methoxy,COCNc1cccc(C)c1,COCNc1[c]c(C)ccc1 + [H],113.0
carbamoyl,Cc1cccc(NCC(N)=O)c1,Cc1[c]c(NCC(N)=O)ccc1 + [H],113.2
acetamido,CC(=O)NCNc1cccc(C)c1,CC(=O)NCNc1[c]c(C)ccc1 + [H],113.4

**Proton affinity**

substituent,molecule,product,proton affinity (kcal/mol)
cyanomethyl,C[Si](C)(C)CC(=O)CCC#N,C[Si](C)(C)CC(=[OH+])CCC#N,204.3
H,CC(=O)C[Si](C)(C)C,CC(=[OH+])C[Si](C)(C)C,209.2
ethyl,CCCC(=O)C[Si](C)(C)C,CCCC(=[OH+])C[Si](C)(C)C,211.0
4-chlorophenyl,C[Si](C)(C)CC(=O)Cc1ccc(Cl)cc1,C[Si](C)(C)CC(=[OH+])Cc1ccc(Cl)cc1,213.6
2-thienyl,C[Si](C)(C)CC(=O)Cc1cccs1,C[Si](C)(C)CC(=[OH+])Cc1cccs1,215.6
carboxymethyl,C[Si](C)(C)CC(=O)CCC(=O)O,C[Si](C)(C)CC(=[OH+])CCC(=O)O,217.4
carbamoyl,C[Si](C)(C)CC(=O)CC(N)=O,C[Si](C)(C)CC(=[OH+])CC(N)=O,220.0